Geometry, computed (isolated molecules, Å, at the energy minimum)

14
C5H7FO
C -0.50 0.43 0.55
H 1.27 2.18 -0.66
F 1.65 1.18 -2.37
H -0.11 1.94 -1.75
H -1.62 -0.44 2.18
O -0.89 1.56 0.80
C -0.95 -0.71 1.37
C 0.78 1.47 -1.33
C -0.57 -1.97 1.17
H 0.10 -2.25 0.37
H -0.02 -0.52 -1.31
H -0.93 -2.77 1.81
H 1.35 -0.29 -0.24
C 0.44 0.19 -0.61

Structure: C=CC(=O)CCF

15
C5H8OS
H 2.34 -1.81 2.16
C 1.68 -0.98 1.93
C 1.42 -0.62 0.67
S -0.72 -0.34 -1.85
H 1.86 -1.15 -0.17
H 1.22 -0.44 2.75
H -2.97 -0.72 -1.31
C 0.54 0.53 0.37
C 0.36 0.89 -1.08
C -2.23 -0.02 -0.94
H 1.30 0.84 -1.62
H -2.09 -0.19 0.13
H -0.08 1.88 -1.17
H -2.57 1.00 -1.11
O -0.06 1.14 1.24

Structure: C=CC(=O)CSC